Relaxed molecules: calculated positions (Å); atoms in the order of the SMILES, hydrogens last

atom x y z
O1 1.19 -1.30 0.48
C2 0.57 -0.27 0.48
C3 0.23 0.58 -0.75
C4 -0.08 -0.20 -2.00
C5 -1.28 -0.03 -2.68
C6 -1.55 -0.76 -3.84
C7 -0.62 -1.67 -4.32
C8 0.58 -1.84 -3.65
C9 0.85 -1.12 -2.50
C10 -0.81 1.56 -0.22
C11 -0.37 1.81 1.22
C12 0.01 0.42 1.73
C13 0.94 0.38 2.91
C14 0.97 -0.85 3.77
C15 0.36 0.43 4.30
H16 1.16 1.14 -0.93
H17 -2.02 0.67 -2.33
H18 -2.49 -0.61 -4.36
H19 -0.83 -2.24 -5.22
H20 1.32 -2.55 -4.02
H21 1.78 -1.26 -1.97
H22 -1.79 1.09 -0.22
H23 -0.87 2.47 -0.82
H24 -1.14 2.29 1.83
H25 0.51 2.46 1.24
H26 -0.91 -0.12 1.98
H27 1.88 0.89 2.76
H28 1.92 -1.16 4.17
H29 0.30 -1.65 3.51
H30 -0.72 0.47 4.39
H31 0.90 0.97 5.05

Bonds of each atom but hydrogen, with their lengths:
O1: C2 1.20
C2: O1 1.20, C3 1.53, C12 1.53
C3: C2 1.53, C4 1.51, C10 1.52, H16 1.10
C4: C3 1.51, C5 1.39, C9 1.40
C5: C4 1.39, C6 1.40, H17 1.08
C6: C5 1.40, C7 1.39, H18 1.08
C7: C6 1.39, C8 1.38, H19 1.09
C8: C7 1.38, C9 1.38, H20 1.09
C9: C4 1.40, C8 1.38, H21 1.08
C10: C3 1.52, C11 1.53, H22 1.09, H23 1.09
C11: C10 1.53, C12 1.53, H24 1.09, H25 1.09
C12: C2 1.53, C11 1.53, C13 1.50, H26 1.10
C13: C12 1.50, C14 1.50, C15 1.51, H27 1.08
C14: C13 1.50, C15 1.51, H28 1.08, H29 1.08
C15: C13 1.51, C14 1.51, H30 1.08, H31 1.07

Double bond: O1=C2
Aromatic bonds: C4:C5, C4:C9, C5:C6, C6:C7, C7:C8, C8:C9

SMILES: O=C1[C@@H](c2ccccc2)CC[C@@H]1C1CC1


atom x y z
C1 -1.77 0.89 -1.92
C2 -0.80 0.82 -0.78
O3 -1.01 1.25 0.33
O4 0.33 0.20 -1.13
C5 1.29 0.03 -0.08
P6 0.66 -0.98 1.31
O7 -0.32 -1.97 0.86
O8 1.98 -1.58 1.95
O9 0.25 0.03 2.44
H10 -2.60 1.53 -1.65
H11 -1.27 1.26 -2.82
H12 -2.13 -0.11 -2.13
H13 2.11 -0.51 -0.54
H14 1.64 1.00 0.28
H15 2.01 -2.53 1.83
H16 -0.37 0.67 2.07

Bonds of each atom but hydrogen, with their lengths:
C1: C2 1.50, H10 1.08, H11 1.09, H12 1.08
C2: C1 1.50, O3 1.21, O4 1.34
O3: C2 1.21
O4: C2 1.34, C5 1.43
C5: O4 1.43, P6 1.83, H13 1.08, H14 1.09
P6: C5 1.83, O7 1.46, O8 1.58, O9 1.57
O7: P6 1.46
O8: P6 1.58, H15 0.96
O9: P6 1.57, H16 0.96

Double bonds: C2=O3, P6=O7

SMILES: CC(=O)OCP(=O)(O)O


atom x y z
C1 -1.10 4.05 -1.76
C2 -1.47 2.64 -1.39
O3 -2.61 2.32 -1.14
C4 -0.35 1.66 -1.35
C5 -0.58 0.37 -1.10
C6 0.47 -0.69 -1.03
O7 1.72 -0.10 -1.32
C8 0.46 -1.37 0.32
C9 0.13 -2.71 0.44
C10 0.13 -3.34 1.68
C11 0.48 -2.60 2.80
Cl12 0.49 -3.37 4.35
C13 0.82 -1.26 2.71
C14 0.81 -0.65 1.46
H15 -0.64 4.06 -2.74
H16 -1.98 4.68 -1.75
H17 -0.35 4.43 -1.05
H18 0.66 2.01 -1.55
H19 -1.60 0.05 -0.91
H20 0.22 -1.45 -1.79
H21 2.40 -0.77 -1.18
H22 -0.14 -3.28 -0.44
H23 -0.13 -4.38 1.78
H24 1.08 -0.71 3.59
H25 1.07 0.40 1.37

Bonds of each atom but hydrogen, with their lengths:
C1: C2 1.50, H15 1.08, H16 1.08, H17 1.10
C2: C1 1.50, O3 1.21, C4 1.49
O3: C2 1.21
C4: C2 1.49, C5 1.33, H18 1.09
C5: C4 1.33, C6 1.49, H19 1.09
C6: C5 1.49, O7 1.41, C8 1.51, H20 1.10
O7: C6 1.41, H21 0.96
C8: C6 1.51, C9 1.39, C14 1.39
C9: C8 1.39, C10 1.39, H22 1.08
C10: C9 1.39, C11 1.39, H23 1.08
C11: C10 1.39, Cl12 1.73, C13 1.39
Cl12: C11 1.73
C13: C11 1.39, C14 1.39, H24 1.07
C14: C8 1.39, C13 1.39, H25 1.09

Double bonds: C2=O3, C4=C5
Aromatic bonds: C8:C9, C8:C14, C9:C10, C10:C11, C11:C13, C13:C14

SMILES: CC(=O)/C=C/[C@@H](O)c1ccc(Cl)cc1


atom x y z
N1 -2.04 0.62 6.33
C2 -1.76 0.41 5.23
C3 -1.41 0.16 3.86
C4 -2.33 -0.43 3.00
C5 -1.98 -0.67 1.68
C6 -0.72 -0.32 1.19
C7 -0.42 -0.58 -0.23
C8 0.64 -0.13 -0.90
C9 0.87 -0.42 -2.32
C10 2.26 -0.49 -2.86
C11 1.41 0.71 -3.21
C12 0.85 0.77 -4.58
O13 0.60 -0.22 -5.24
C14 0.20 0.26 2.07
C15 -0.13 0.50 3.39
H16 -3.31 -0.70 3.37
H17 -2.70 -1.13 1.01
H18 -1.16 -1.17 -0.76
H19 1.39 0.49 -0.41
H20 0.15 -1.05 -2.82
H21 3.08 -0.32 -2.18
H22 2.44 -1.18 -3.67
H23 1.62 1.65 -2.74
H24 0.66 1.77 -4.99
H25 1.19 0.51 1.72
H26 0.58 0.95 4.06

Bonds of each atom but hydrogen, with their lengths:
N1: C2 1.15
C2: N1 1.15, C3 1.44
C3: C2 1.44, C4 1.39, C15 1.41
C4: C3 1.39, C5 1.39, H16 1.08
C5: C4 1.39, C6 1.40, H17 1.09
C6: C5 1.40, C7 1.47, C14 1.40
C7: C6 1.47, C8 1.33, H18 1.08
C8: C7 1.33, C9 1.47, H19 1.09
C9: C8 1.47, C10 1.49, C11 1.54, H20 1.08
C10: C9 1.49, C11 1.51, H21 1.08, H22 1.08
C11: C9 1.54, C10 1.51, C12 1.48, H23 1.07
C12: C11 1.48, O13 1.22, H24 1.10
O13: C12 1.22
C14: C6 1.40, C15 1.38, H25 1.08
C15: C3 1.41, C14 1.38, H26 1.07

Double bonds: C7=C8, C12=O13
Triple bond: N1#C2
Aromatic bonds: C3:C4, C3:C15, C4:C5, C5:C6, C6:C14, C14:C15

SMILES: N#Cc1ccc(/C=C/[C@@H]2C[C@H]2C=O)cc1